Bond dissociation enthalpies (computed, gas phase, 298.15 K, some bonds left out, from a machine-learned potential, ±0.02 eV)

**C=CN(N)c1cnoc1**

bond	radicals formed	bond dissociation enthalpy (eV)
N-N	C=C[N]c1cnoc1 + amino radical ([NH2])	2.035
C-N	vinyl radical ([CH]=C) + N[N]c1cnoc1	3.274
C-N	C=C[N]N + [c]1cnoc1	3.490
N-H	C=CN([NH])c1cnoc1 + hydrogen atom ([H])	3.511
C-H	C=[C]N(N)c1cnoc1 + hydrogen atom ([H])	4.652
C-H	C=CN(N)c1[c]onc1 + hydrogen atom ([H])	5.021

**C=CN(N)c1nnon1**

bond	radicals formed	bond dissociation enthalpy (eV)
N-N	C=C[N]c1nnon1 + amino radical ([NH2])	2.219
C-N	vinyl radical ([CH]=C) + N[N]c1nnon1	3.327
N-H	C=CN([NH])c1nnon1 + hydrogen atom ([H])	3.660
C-N	C=C[N]N + [c]1nnon1	3.828
C-H	C=[C]N(N)c1nnon1 + hydrogen atom ([H])	4.866
C-H	[CH]=CN(N)c1nnon1 + hydrogen atom ([H])	4.974

**C=CN(O)c1nnns1**

bond	radicals formed	bond dissociation enthalpy (eV)
N-O	C=C[N]c1nnns1 + hydroxyl radical ([OH])	1.990
O-H	C=CN([O])c1nnns1 + hydrogen atom ([H])	3.169
C-N	C=C[N]O + [c]1nnns1	3.429
C-N	vinyl radical ([CH]=C) + O[N]c1nnns1	3.486
C-H	C=[C]N(O)c1nnns1 + hydrogen atom ([H])	4.738
C-H	[CH]=CN(O)c1nnns1 + hydrogen atom ([H])	4.891

**C=CN1CCCC1NC**

bond	radicals formed	bond dissociation enthalpy (eV)
C-N	C=CN1[CH]CCC1 + C[NH]	3.320
C-N	C=CN1CCCC1[NH] + methyl radical ([CH3])	3.574
C-H	C=CN1CCC[C]1NC + hydrogen atom ([H])	3.879
C-H	C=CN1[CH]CCC1NC + hydrogen atom ([H])	3.888
C-H	[CH2]NC1CCCN1C=C + hydrogen atom ([H])	4.029
N-H	C=CN1CCCC1[N]C + hydrogen atom ([H])	4.143
C-N	vinyl radical ([CH]=C) + CNC1CCC[N]1	4.159
C-H	C=CN1CC[CH]C1NC + hydrogen atom ([H])	4.260
C-H	C=CN1C[CH]CC1NC + hydrogen atom ([H])	4.270
C-H	C=[C]N1CCCC1NC + hydrogen atom ([H])	4.588
C-H	[CH]=CN1CCCC1NC + hydrogen atom ([H])	4.872

**C=CNCc1nncs1**

bond	radicals formed	bond dissociation enthalpy (eV)
C-N	C=C[NH] + [CH2]c1nncs1	2.652
C-H	C=CN[CH]c1nncs1 + hydrogen atom ([H])	3.361
N-H	C=C[N]Cc1nncs1 + hydrogen atom ([H])	3.744
C-C	[CH2]NC=C + [c]1nncs1	4.242
C-N	vinyl radical ([CH]=C) + [NH]Cc1nncs1	4.341
C-H	C=[C]NCc1nncs1 + hydrogen atom ([H])	4.736
C-H	[CH]=CNCc1nncs1 + hydrogen atom ([H])	4.893
C-H	C=CNCc1nn[c]s1 + hydrogen atom ([H])	4.919

**C=COc1cccnc1**

bond	radicals formed	bond dissociation enthalpy (eV)
C-O	C=C[O] + [c]1cccnc1	3.401
C-O	vinyl radical ([CH]=C) + [O]c1cccnc1	3.458
C-H	C=COc1[c]nccc1 + hydrogen atom ([H])	4.587
C-H	C=COc1cc[c]nc1 + hydrogen atom ([H])	4.694
C-H	C=[C]Oc1cccnc1 + hydrogen atom ([H])	4.717
C-H	C=COc1[c]ccnc1 + hydrogen atom ([H])	4.878
C-H	C=COc1c[c]cnc1 + hydrogen atom ([H])	4.893
C-H	[CH]=COc1cccnc1 + hydrogen atom ([H])	4.945